Geometry and vibrations (calculated, isolated molecules, Å, at the energy minimum):

CC[C@H]1N[C@H]2CC[C@](S)(C#N)CC[C@@H]2CO1, C12H20N2OS

36
CC[C@H]1N[C@H]2CC[C@](S)(C#N)CC[C@@H]2CO1
H 3.1659 -3.0684 2.1580
H -0.0017 2.6298 -1.4715
H 1.4649 -1.9613 -1.4273
H 3.3383 -2.7718 3.8901
C 2.1354 -1.3026 2.8558
H -1.1645 -0.2378 0.6894
C -0.2615 0.3408 0.4644
C 0.2999 -0.2333 -0.8457
H 1.4279 0.7832 1.5193
C 0.9139 -1.6055 -0.5575
H 1.0886 0.4226 -1.2317
S -2.5840 3.1803 -2.8768
H -1.4684 1.9816 1.1236
C 1.1503 -1.1887 1.7151
C -1.2971 0.7474 -2.6661
H 1.6376 -0.9442 3.7564
H -0.4875 1.2271 -3.2187
H -3.3262 2.3963 -3.6684
H 1.8252 -3.4063 3.2506
C -0.6245 1.8332 0.4498
C -1.9424 1.8407 -1.8053
O 1.8142 -1.6085 0.5264
C -3.0534 1.2821 -1.0269
H -0.3922 -1.1633 -2.6482
N -3.9049 0.7993 -0.4093
N 0.6402 0.1488 1.6040
H -1.6243 -0.9732 -1.4240
C -0.7820 -0.4644 -1.9025
H -2.0296 0.4076 -3.4005
C -0.9137 2.5187 -0.8829
H 2.9682 -0.6248 2.6510
H 0.0988 -2.3171 -0.3575
H -1.2631 3.5270 -0.6532
H 0.2928 -1.8566 1.8784
H 0.2100 2.3820 0.8924
C 2.6489 -2.7207 3.0492

Frequencies (harmonic, cm-1): 31, 78, 80, 114, 129, 147, 172, 179, 209, 226, 239, 250, 254, 284, 300, 353, 374, 392, 409, 461, 489, 502, 516, 533, 570, 599, 652, 676, 754, 774, 806, 840, 866, 893, 897, 912, 943, 954, 978, 1007, 1024, 1063, 1065, 1086, 1110, 1117, 1123, 1134, 1154, 1170, 1181, 1190, 1198, 1248, 1255, 1274, 1290, 1295, 1309, 1323, 1332, 1353, 1358, 1375, 1382, 1393, 1406, 1408, 1413, 1416, 1421, 1433, 1479, 1487, 1487, 1489, 1500, 1504, 1504, 1514, 1518, 2277, 2699, 2960, 2979, 3004, 3015, 3022, 3036, 3038, 3040, 3044, 3045, 3060, 3082, 3092, 3093, 3095, 3100, 3115, 3138, 3488
Zero-point energy: 819.7 kJ/mol
Entropy at 298.15 K (vibrations below 60 cm^-1 counted as 60): 525.4 J/(mol K)
Rotational constants (GHz): 1.226, 0.228, 0.219

CC[C@H]1N[C@@H]2CC[C@](S)(C#N)CC[C@H]2CO1, C12H20N2OS

36
CC[C@H]1N[C@@H]2CC[C@](S)(C#N)CC[C@H]2CO1
H 2.0064 0.6998 -2.1183
C -1.6714 0.1778 2.8046
C 1.1034 0.2875 -2.5739
C 2.6511 -1.5364 -3.0221
H 0.7148 -1.3690 -4.9708
N 0.6553 0.0220 1.8519
H -1.4454 -0.6887 3.4314
H -2.8999 1.9540 2.8949
H -3.5626 0.5780 3.7819
H 2.3221 -0.8063 -0.1813
C 1.2622 -1.2430 -2.6511
S 0.1524 -1.9704 -3.9154
H 1.1459 1.4816 -0.2005
O -0.5258 2.0493 1.7396
N 3.7569 -1.7370 -3.2988
H 1.3455 -2.9930 -1.4271
H 0.7927 -0.8102 2.4131
C -0.8617 1.8097 0.3844
C -2.6444 1.1016 3.5211
H -0.6577 -0.8613 0.4188
C 0.3164 -0.3459 0.4814
H 1.5202 -2.0885 0.6941
H -0.4139 1.7412 -2.1913
C 0.9145 -1.9958 -1.3511
C -0.3432 0.8714 2.4959
C -0.1123 0.7734 -1.7858
H -0.9633 0.1035 -1.9389
H -1.8467 1.3310 0.3020
C 0.1916 0.9552 -0.3019
H -2.2046 1.4886 4.4408
H -2.1259 -0.2105 1.8924
H -0.1700 -2.1283 -1.3229
H 0.0867 1.2155 3.4381
H 1.0763 0.6641 -3.5960
C 1.3624 -1.3132 -0.0593
H -0.9279 2.7924 -0.0798

Frequencies (harmonic, cm-1): 40, 60, 81, 90, 144, 156, 169, 212, 223, 238, 239, 264, 284, 297, 306, 339, 364, 391, 408, 463, 492, 504, 506, 526, 558, 582, 643, 690, 761, 776, 811, 818, 862, 874, 898, 933, 945, 962, 980, 1020, 1038, 1049, 1069, 1083, 1090, 1102, 1108, 1125, 1148, 1159, 1163, 1180, 1205, 1222, 1241, 1272, 1293, 1297, 1306, 1323, 1332, 1344, 1352, 1372, 1383, 1390, 1398, 1402, 1406, 1415, 1419, 1426, 1481, 1486, 1487, 1496, 1500, 1504, 1504, 1512, 1519, 2279, 2699, 2911, 2981, 3026, 3033, 3034, 3035, 3037, 3042, 3043, 3056, 3072, 3080, 3085, 3093, 3097, 3100, 3116, 3130, 3514
Zero-point energy: 819.3 kJ/mol
Entropy at 298.15 K (vibrations below 60 cm^-1 counted as 60): 525.4 J/(mol K)
Rotational constants (GHz): 1.093, 0.233, 0.226

CC[C@H]1N[C@@H]2CC[C@](S)(C#N)CC[C@@H]2CO1, C12H20N2OS

36
CC[C@H]1N[C@@H]2CC[C@](S)(C#N)CC[C@@H]2CO1
H 0.2063 2.3539 0.0949
H 4.2213 -1.7398 -0.7073
N 1.3595 0.2635 1.4208
C -0.1744 1.3663 -0.1851
C 4.5277 -0.7395 -0.4001
H -1.5395 2.3251 -1.5071
C -2.2777 0.3361 -1.3017
H -2.7775 -1.4681 1.6367
H 3.9541 0.7754 1.0257
C -2.3157 -0.6462 1.0892
H -2.5408 0.2645 1.6456
H -0.5297 -1.4258 0.1333
C 3.6329 -0.2221 0.7152
H 0.4699 -0.1353 -1.6300
C 2.1805 -0.1327 0.3053
H 3.6902 -0.8709 1.5890
C -0.0495 0.4916 1.0731
H -2.9987 0.6318 -2.0651
C -1.5966 1.5742 -0.7162
H 0.7806 1.5355 -2.1180
S -4.6859 0.1939 -0.0709
C 0.7725 0.8544 -1.2670
H -0.4704 -1.4197 1.8782
H 4.4768 -0.0892 -1.2699
H -1.5489 -0.2906 -1.8129
C -3.0206 -0.5429 -0.2725
C -3.1655 -1.8892 -0.8401
C -0.8002 -0.8408 1.0162
N -3.2376 -2.9588 -1.2764
O 2.1011 0.7779 -0.7886
H 1.7490 1.1153 1.8084
H -2.2274 2.0098 0.0627
H 1.8242 -1.1108 -0.0447
H 5.5636 -0.7952 -0.0709
H -0.4794 1.0447 1.9128
H -5.0743 -0.5961 0.9376

Frequencies (harmonic, cm-1): 40, 70, 73, 119, 130, 144, 164, 191, 217, 230, 248, 273, 278, 294, 320, 330, 350, 397, 408, 447, 466, 504, 529, 552, 593, 612, 645, 662, 768, 782, 794, 814, 866, 904, 904, 928, 933, 949, 956, 990, 1018, 1044, 1074, 1074, 1089, 1105, 1116, 1126, 1138, 1154, 1171, 1191, 1211, 1231, 1253, 1277, 1285, 1291, 1309, 1327, 1330, 1346, 1358, 1368, 1378, 1381, 1395, 1405, 1412, 1419, 1427, 1431, 1486, 1487, 1495, 1502, 1504, 1506, 1513, 1515, 1518, 2278, 2699, 2987, 2992, 3016, 3028, 3035, 3038, 3044, 3044, 3051, 3057, 3074, 3087, 3095, 3096, 3100, 3108, 3116, 3139, 3506
Zero-point energy: 820.2 kJ/mol
Entropy at 298.15 K (vibrations below 60 cm^-1 counted as 60): 525.1 J/(mol K)
Rotational constants (GHz): 1.046, 0.243, 0.233

CC[C@H]1N[C@H]2CCCC[C@@H]2[C@H](C(C)=O)S1, C12H21NOS

36
CC[C@H]1N[C@H]2CCCC[C@@H]2[C@H](C(C)=O)S1
C -0.5341 0.1622 -2.4299
H 1.0774 0.4655 5.1136
C -0.3780 -2.2909 -0.6016
H 2.3280 0.3758 2.9615
N 0.4261 0.9341 1.2080
H 0.1217 2.0804 -3.1434
H 1.3894 -1.6826 -1.6236
H -1.4781 -0.3467 -2.2189
C 1.4332 -0.2369 3.0998
H 1.2731 0.6667 -1.3953
H 0.3220 2.8422 -0.6521
C 0.7493 -1.2968 -0.8268
C -0.3452 0.9032 -0.0318
H 0.9140 -4.0071 -0.6308
H -0.3323 -0.2654 4.3480
C 0.7214 -0.3573 1.7616
S 1.7909 -1.3873 0.6676
H -1.1243 2.8559 0.3489
C -0.8188 1.5943 -2.8669
C 0.5380 0.3674 4.1727
C 0.3383 0.1351 -1.1733
O -1.4492 -1.9617 -0.1353
H -2.4601 1.9449 -1.5277
H -0.0401 -0.3911 -3.2334
H 0.1835 1.3500 3.8704
H -1.6446 3.4124 -2.0391
H -0.8318 -4.3780 -0.5592
H -1.2895 0.4054 0.1967
H -0.0886 -3.7995 -2.0646
C -0.0773 -3.7186 -0.9759
C -1.4778 2.3776 -1.7376
H -0.2206 -0.8968 1.8774
C -0.6316 2.3318 -0.4706
H -1.4525 1.5986 -3.7545
H 1.2943 1.4403 1.0591
H 1.7738 -1.2271 3.4070

Frequencies (harmonic, cm-1): 59, 67, 90, 104, 107, 133, 154, 169, 189, 224, 240, 267, 309, 326, 348, 355, 365, 389, 444, 469, 503, 518, 564, 588, 690, 714, 752, 775, 791, 822, 839, 872, 882, 917, 933, 950, 975, 984, 1018, 1036, 1057, 1072, 1084, 1103, 1115, 1126, 1132, 1165, 1172, 1185, 1200, 1213, 1247, 1258, 1266, 1270, 1305, 1315, 1326, 1341, 1354, 1370, 1373, 1380, 1388, 1390, 1394, 1409, 1413, 1420, 1471, 1485, 1488, 1490, 1492, 1497, 1502, 1507, 1511, 1518, 1758, 2987, 3000, 3018, 3022, 3028, 3030, 3040, 3043, 3051, 3063, 3067, 3070, 3079, 3081, 3083, 3088, 3115, 3117, 3136, 3164, 3475
Zero-point energy: 838.9 kJ/mol
Entropy at 298.15 K (vibrations below 60 cm^-1 counted as 60): 518.8 J/(mol K)
Rotational constants (GHz): 0.656, 0.476, 0.328

CC[C@H]1N[C@@H]2CCCC[C@H]2[C@H](C(C)=O)S1, C12H21NOS

36
CC[C@H]1N[C@@H]2CCCC[C@H]2[C@H](C(C)=O)S1
H -2.3683 -3.4081 0.6587
O 0.0246 -3.2504 -1.3736
C -2.2145 1.2713 1.1910
H 0.4401 1.0795 0.7336
C -2.0451 0.9823 -0.2972
H -0.8637 -3.8494 1.4534
H -3.1905 0.8869 1.4867
H 3.0921 -0.5742 -1.6999
H 1.9594 -2.1575 -0.1884
C 2.9176 1.1542 -0.4323
H -1.1152 3.1365 1.2744
H -0.8518 1.4751 -1.8457
H -1.4778 0.7117 1.7697
H 3.7414 1.6783 -0.9181
N -0.8272 1.5315 -0.8346
H 2.9827 1.3834 0.6357
C 1.5851 1.6623 -0.9679
C 1.8591 -1.0855 -0.0230
H 0.5425 -0.7558 -1.6922
H -1.4061 -4.7826 0.0399
H -2.8240 3.3281 0.9167
C -1.3643 -3.7937 0.4851
H -0.6485 -1.3018 1.0559
C -2.1075 2.7565 1.5073
C 3.0477 -0.3504 -0.6304
H -2.3148 2.9412 2.5605
C -0.5912 -2.8611 -0.4080
H 1.5501 1.5223 -2.0541
H 1.4657 2.7293 -0.7773
S -2.2518 -0.8117 -0.6638
H 1.8474 -0.9212 1.0611
C -0.6332 -1.3810 -0.0356
C 0.5346 -0.5890 -0.6101
H 3.9776 -0.7140 -0.1911
C 0.4067 0.9208 -0.3509
H -2.8790 1.4362 -0.8351

Frequencies (harmonic, cm-1): 50, 62, 67, 87, 116, 126, 155, 188, 210, 236, 245, 261, 304, 328, 343, 357, 386, 409, 438, 467, 508, 545, 552, 610, 618, 716, 761, 781, 802, 812, 856, 870, 882, 892, 926, 950, 975, 980, 1011, 1037, 1063, 1074, 1079, 1092, 1103, 1119, 1136, 1157, 1171, 1178, 1200, 1208, 1237, 1260, 1266, 1271, 1307, 1309, 1317, 1339, 1356, 1372, 1373, 1376, 1388, 1391, 1395, 1400, 1404, 1416, 1474, 1484, 1489, 1492, 1495, 1496, 1500, 1504, 1509, 1514, 1773, 2999, 3002, 3011, 3021, 3024, 3028, 3039, 3040, 3042, 3051, 3061, 3078, 3081, 3085, 3093, 3097, 3113, 3114, 3131, 3164, 3514
Zero-point energy: 838.5 kJ/mol
Entropy at 298.15 K (vibrations below 60 cm^-1 counted as 60): 520.9 J/(mol K)
Rotational constants (GHz): 0.573, 0.541, 0.319

CC[C@H]1N[C@H]2CCCS[C@@H]2[C@@H]1NC(=O)[C@]1(/C=N/O)NSC[C@@H]1NC, C15H27N5O2S2

51
CC[C@H]1N[C@H]2CCCS[C@@H]2[C@@H]1NC(=O)[C@]1(/C=N/O)NSC[C@@H]1NC
H -2.6325 -0.7104 3.5641
C -4.6579 -0.2787 0.7670
H -4.8902 -1.1991 2.6810
C -0.0781 1.6164 1.1716
C -2.2888 0.9462 0.5388
H 4.1915 -0.3932 0.4751
C 0.1651 3.0976 1.4032
H 0.8817 1.1163 1.0187
C -2.9971 -0.1696 2.6885
H -0.9092 -0.6067 -0.9940
C 0.7491 0.4109 -1.5138
N 1.4118 -1.1596 -4.5953
C 1.2659 -0.8505 -2.2176
H -1.0311 2.2488 -0.6947
C -4.0768 -0.9901 1.9830
C -0.9570 1.3528 -0.0789
H 3.3532 -1.1656 1.8169
N 0.2628 -1.9291 -2.2771
H 0.6737 3.4969 0.5234
C -1.8504 0.1317 1.7461
H 1.1630 4.4196 2.8025
H 2.2933 0.4753 -3.6874
H -2.7784 1.8519 0.9059
H 0.4883 2.9653 3.5347
H -0.2134 0.5202 2.9317
H -1.4376 -0.8214 1.3800
H -5.4249 -0.8859 0.2886
H 3.2695 -3.3981 -1.1594
H 0.0533 -2.0966 -3.2554
S 0.9159 -3.4018 -1.6364
H -0.8015 3.6017 1.4893
N -0.8304 1.0137 2.3017
C 3.5674 -1.2417 0.7531
H 3.3767 -0.7924 -1.7200
C 1.7168 -0.4395 -3.5940
C 2.4998 -1.3662 -1.4170
S -3.4366 0.0632 -0.5302
H -3.6647 -1.9514 1.6684
N -0.4249 0.2733 -0.8871
H 1.9688 2.8701 2.5724
C 0.9941 3.3545 2.6517
O 1.4080 1.4408 -1.5358
C 2.6191 -2.8386 -1.8294
H -3.4104 0.7780 3.0443
H -5.1156 0.6677 1.0618
O 1.9266 -0.6250 -5.7791
H 4.1442 -2.1603 0.5864
H 2.9547 -2.9540 -2.8591
H 1.6076 -1.2390 -6.4443
H 1.6667 -1.8736 0.3482
N 2.3190 -1.1750 0.0086

Frequencies (harmonic, cm-1): 17, 24, 32, 40, 49, 64, 79, 82, 109, 118, 143, 153, 163, 179, 185, 195, 215, 229, 243, 268, 282, 301, 308, 326, 334, 338, 338, 360, 388, 394, 406, 424, 436, 460, 493, 514, 546, 577, 588, 606, 662, 684, 696, 731, 731, 764, 783, 794, 804, 819, 845, 867, 882, 887, 899, 904, 913, 943, 964, 968, 974, 984, 990, 1006, 1013, 1035, 1057, 1072, 1079, 1084, 1099, 1113, 1118, 1131, 1139, 1143, 1150, 1164, 1172, 1184, 1194, 1219, 1221, 1231, 1248, 1265, 1267, 1271, 1285, 1291, 1299, 1307, 1317, 1323, 1337, 1355, 1367, 1378, 1381, 1392, 1405, 1410, 1421, 1425, 1440, 1445, 1458, 1469, 1470, 1485, 1486, 1498, 1500, 1505, 1506, 1518, 1526, 1549, 1699, 1729, 2942, 2974, 3023, 3028, 3032, 3033, 3038, 3043, 3043, 3063, 3074, 3076, 3077, 3078, 3080, 3083, 3106, 3109, 3118, 3125, 3131, 3157, 3492, 3493, 3543, 3561, 3839
Zero-point energy: 1139.5 kJ/mol
Entropy at 298.15 K (vibrations below 60 cm^-1 counted as 60): 699.3 J/(mol K)
Rotational constants (GHz): 0.278, 0.140, 0.124